Relaxed molecules: calculated positions (Å); atoms in no particular order

atom x y z
F1 -1.527 -2.547 -1.075
N2 -1.652 -0.303 -1.316
O3 -0.927 0.771 -0.797
C4 -1.082 -1.344 -0.789
F5 1.841 0.674 1.435
H6 0.327 1.989 1.283
C7 0.911 1.320 0.653
C8 0.004 -1.049 0.071
C9 0.037 0.301 0.013
H10 0.636 -1.718 0.623
H11 1.433 1.906 -0.103

SMILES: FCc1cc(F)no1


atom x y z
H1 -2.267 0.456 -2.109
N2 -0.885 -1.171 0.307
H3 2.117 0.621 -0.003
C4 1.174 0.381 0.474
H5 -0.195 0.933 1.987
H6 -1.311 -0.379 0.781
C7 0.498 -0.830 -0.044
C8 0.729 1.147 1.468
H9 1.283 2.015 1.790
S10 -1.061 0.842 -1.676
H11 1.141 -1.700 -0.109
H12 -0.643 -1.555 -1.797
C13 -0.578 -0.761 -1.067

SMILES: C=C[C@H]1N[C@H]1S


atom x y z
H1 -0.189 -1.352 -1.939
H2 0.653 -2.771 -1.318
H3 -1.877 0.173 -0.452
O4 -0.286 1.478 -0.874
C5 1.288 -1.621 1.784
O6 -2.033 1.905 0.667
C7 -1.289 0.980 -0.020
C8 0.072 -1.895 -1.029
H9 2.547 0.187 -1.570
H10 -3.600 3.167 0.469
H11 1.847 -2.554 1.685
H12 0.427 1.505 1.130
H13 3.287 0.260 0.029
C14 -3.030 2.488 -0.158
C15 0.103 0.792 0.374
C16 2.695 -0.365 -0.641
H17 1.842 -0.975 2.466
H18 -0.850 -2.246 -0.564
H19 0.329 -1.854 2.248
H20 -2.574 3.041 -0.980
H21 3.278 -1.259 -0.868
Si22 1.054 -0.805 0.123
H23 -3.697 1.721 -0.561

SMILES: CO[C@H]1O[C@@H]1[Si](C)(C)C